## Computed bond dissociation enthalpy by substituent (gas phase, 298.15 K, from a machine-learned potential, ±0.5 kcal/mol)

substituent,molecule,product,bond dissociation enthalpy (kcal/mol)
ethynyl,C#CC(=O)C[N+](=O)[O-],C#C[C]=O + [CH2][N+](=O)[O-],77.8
difluoromethyl,O=C(C[N+](=O)[O-])C(F)F,O=[C]C(F)F + [CH2][N+](=O)[O-],80.6
benzyl,O=C(Cc1ccccc1)C[N+](=O)[O-],O=[C]Cc1ccccc1 + [CH2][N+](=O)[O-],81.1
2-oxopropyl,CC(=O)CC(=O)C[N+](=O)[O-],CC(=O)C[C]=O + [CH2][N+](=O)[O-],81.5
methoxy,COC(=O)C[N+](=O)[O-],CO[C]=O + [CH2][N+](=O)[O-],88.3

substituent,molecule,product,bond dissociation enthalpy (kcal/mol)
aminomethyl,NCc1cccc(C(=O)NCO)c1,NCc1cc[c]c(C(=O)NCO)c1 + [H],111.5
hydroxymethyl,O=C(NCO)c1cccc(CO)c1,O=C(NCO)c1[c]ccc(CO)c1 + [H],111.5
methylthio,CSc1cccc(C(=O)NCO)c1,CSc1cc[c]c(C(=O)NCO)c1 + [H],112.0
amino,Nc1cccc(C(=O)NCO)c1,Nc1cc[c]c(C(=O)NCO)c1 + [H],112.3
hydroxy,O=C(NCO)c1cccc(O)c1,O=C(NCO)c1[c]ccc(O)c1 + [H],112.3

substituent,molecule,product,bond dissociation enthalpy (kcal/mol)
4-pyridyl,c1csc(CCc2ccncc2)c1,[CH2]c1cccs1 + [CH2]c1ccncc1,64.7
formyl,O=CCCc1cccs1,[CH2]C=O + [CH2]c1cccs1,68.1
carboxy,O=C(O)CCc1cccs1,[CH2]C(=O)O + [CH2]c1cccs1,71.6
ethyl,CCCCc1cccs1,[CH2]CC + [CH2]c1cccs1,74.9
methylsulfinyl,CS(=O)CCc1cccs1,[CH2]S(C)=O + [CH2]c1cccs1,75.7